Relaxed molecules, calculated positions (Å). Atoms in no particular order

22
C6H8F3NO4
H -1.757 2.001 1.183
C 0.544 1.554 2.158
H -0.094 0.271 -2.553
F 0.815 -3.315 -3.166
F 1.359 -1.811 -1.717
O -1.276 0.830 -0.383
C 1.766 1.013 2.853
H -0.192 -0.364 1.944
C 0.703 -2.040 -2.858
C -0.883 -0.434 -2.297
H -1.798 -0.112 -2.787
H 2.072 1.720 3.617
C -1.107 -0.428 -0.799
F 1.325 -1.321 -3.800
O -1.143 -1.401 -0.094
H -2.366 0.309 1.287
O 0.396 2.731 1.905
N -0.399 0.611 1.823
O -0.602 -1.738 -2.775
H 1.598 0.035 3.298
H 2.569 0.934 2.123
C -1.528 0.953 1.039

Bonds of each atom but hydrogen, with their lengths:
C2: C7 1.506, O17 1.213, N18 1.375
F4: C9 1.316
F5: C9 1.336
O6: C13 1.336, C22 1.449
C7: C2 1.506, H12 1.085, H20 1.088, H21 1.088
C9: F4 1.316, F5 1.336, F14 1.338, O19 1.342
C10: H3 1.089, H11 1.087, C13 1.515, O19 1.417
C13: O6 1.336, C10 1.515, O15 1.202
F14: C9 1.338
O15: C13 1.202
O17: C2 1.213
N18: C2 1.375, H8 1.004, C22 1.416
O19: C9 1.342, C10 1.417
C22: H1 1.082, O6 1.449, H16 1.086, N18 1.416

Double bonds: C2=O17, C13=O15

SMILES: CC(=O)NCOC(=O)COC(F)(F)F

Atoms in the order of the SMILES: C7, C2, O17, N18, C22, O6, C13, O15, C10, O19, C9, F5, F4, F14

23
C10H12O
H -0.649 1.064 -2.902
H -0.564 -1.551 3.123
H 0.533 -2.569 1.043
C 0.033 1.750 -2.416
C -0.003 -0.964 2.394
H 1.027 -0.929 2.763
H -1.075 -1.909 0.781
H -1.321 0.255 -0.707
C 0.272 1.603 -0.985
C 0.492 -0.707 -0.050
C -0.562 0.427 2.329
H -0.817 0.910 3.263
H 1.488 -0.370 0.263
C -0.046 -1.646 1.034
C -0.407 0.533 -0.172
H 1.214 1.963 -0.582
H -1.199 2.071 1.193
H 0.797 -2.487 -3.314
O -0.576 2.643 -1.474
H 0.791 2.200 -3.044
C 0.711 -1.975 -2.387
C 0.627 -1.394 -1.334
C -0.765 1.080 1.183

Bonds of each atom but hydrogen, with their lengths:
C4: H1 1.083, C9 1.458, O19 1.434, H20 1.082
C5: H2 1.091, H6 1.095, C11 1.501, C14 1.522
C9: C4 1.458, C15 1.506, H16 1.086, O19 1.428
C10: H13 1.097, C14 1.532, C15 1.536, C22 1.462
C11: C5 1.501, H12 1.082, C23 1.335
C14: H3 1.090, C5 1.522, H7 1.092, C10 1.532
C15: H8 1.095, C9 1.506, C10 1.536, C23 1.504
O19: C4 1.434, C9 1.428
C21: H18 1.062, C22 1.206
C22: C10 1.462, C21 1.206
C23: C11 1.335, C15 1.504, H17 1.082

Double bond: C11=C23
Triple bond: C21#C22

SMILES: C#C[C@@H]1CCC=C[C@H]1[C@H]1CO1

Atoms in the order of the SMILES: C21, C22, C10, C14, C5, C11, C23, C15, C9, C4, O19

17
C5H6ClF3O2
H 0.320 -1.687 -0.429
C 0.611 0.310 0.337
H 1.165 0.419 -1.753
H -1.162 -0.757 -0.231
H -0.749 -3.228 2.388
C 0.787 1.073 -0.968
C -0.189 -0.971 0.213
Cl 2.254 -0.102 0.933
F -1.055 2.481 -0.534
H 0.178 0.946 1.103
O -0.542 -2.922 1.496
H 1.511 1.872 -0.818
O -0.613 -0.960 2.580
C -0.455 -1.581 1.564
F -0.199 2.527 -2.512
C -0.472 1.731 -1.476
F -1.389 0.846 -1.894

Bonds of each atom but hydrogen, with their lengths:
C2: C6 1.522, C7 1.515, Cl8 1.796, H10 1.086
C6: C2 1.522, H3 1.089, H12 1.089, C16 1.509
C7: H1 1.088, C2 1.515, H4 1.091, C14 1.506
Cl8: C2 1.796
F9: C16 1.338
O11: H5 0.965, C14 1.346
O13: C14 1.201
C14: C7 1.506, O11 1.346, O13 1.201
F15: C16 1.335
C16: C6 1.509, F9 1.338, F15 1.335, F17 1.341
F17: C16 1.341

Double bond: O13=C14

SMILES: O=C(O)C[C@@H](Cl)CC(F)(F)F

Atoms in the order of the SMILES: O13, C14, O11, C7, C2, Cl8, C6, C16, F9, F15, F17

27
C9H14O3S
H -0.788 1.444 2.335
H 0.242 0.522 -3.396
O -0.172 2.903 -1.942
H -2.800 1.240 0.540
H 2.374 -0.480 0.884
C 1.742 -2.949 1.979
C 0.143 0.208 -0.635
C 0.491 0.556 0.800
S -1.278 1.965 -2.258
H 1.970 -2.710 3.017
C -1.267 0.717 -0.935
C -0.862 0.781 1.475
H -1.894 -0.118 -1.251
H -1.468 0.153 -3.789
C 0.870 -1.878 1.380
H 1.655 -0.213 2.456
O -0.207 -2.131 0.884
H -0.693 1.598 -4.487
H 2.690 -2.990 1.441
H 1.243 -3.911 1.920
O 0.865 -0.372 -1.406
C -0.734 0.941 -3.623
C 1.421 -0.467 1.419
H -1.544 2.456 0.299
C -1.736 1.383 0.365
H 1.008 1.520 0.724
H -1.273 -0.170 1.805

Bonds of each atom but hydrogen, with their lengths:
O3: S9 1.484
C6: H10 1.089, C15 1.505, H19 1.091, H20 1.085
C7: C8 1.517, C11 1.529, O21 1.205
C8: C7 1.517, C12 1.529, C23 1.515, H26 1.097
S9: O3 1.484, C11 1.819, C22 1.791
C11: C7 1.529, S9 1.819, H13 1.091, C25 1.534
C12: H1 1.088, C8 1.529, C25 1.536, H27 1.087
C15: C6 1.505, O17 1.212, C23 1.515
O17: C15 1.212
O21: C7 1.205
C22: H2 1.086, S9 1.791, H14 1.090, H18 1.086
C23: H5 1.093, C8 1.515, C15 1.515, H16 1.093
C25: H4 1.088, C11 1.534, C12 1.536, H24 1.092

Double bonds: O3=S9, C7=O21, C15=O17

SMILES: CC(=O)C[C@@H]1CC[C@@H]([S@](C)=O)C1=O

Atoms in the order of the SMILES: C6, C15, O17, C23, C8, C12, C25, C11, S9, C22, O3, C7, O21